Geometry and vibrations (calculated, gas phase, Å, at the energy minimum):

O[C@@H]1CC[C@@H]2CCCO[C@@]2(Br)[C@@H]2NCCC[C@]12Oc1ccc[nH]1, C17H25BrN2O3

48
C17H25BrN2O3
C -0.015 -0.597 -1.240
H 1.390 0.674 4.729
C 0.139 3.606 -2.629
C -3.024 -0.419 -1.024
H -0.431 -0.129 -3.289
H -0.734 -0.407 4.104
C 0.788 -1.896 -1.371
H -3.760 -1.120 -1.418
H 2.999 -1.954 1.313
H 0.865 1.833 -3.550
C -0.390 0.477 3.563
H 2.723 -1.109 -0.956
C 1.986 -1.912 0.905
H -0.459 4.810 -0.912
C 0.152 2.683 -0.566
H 1.571 -1.465 3.518
C -0.982 -0.539 -2.443
H -1.245 -1.564 -2.706
H 2.862 -0.408 2.968
O 0.982 0.457 -1.320
H 0.077 4.232 -3.500
C 2.100 -1.934 -0.609
O -0.011 -3.012 -1.021
H 1.618 0.207 0.978
C -0.118 3.869 -1.308
H 0.057 2.538 0.496
H -3.557 0.340 -0.442
C -0.855 -0.433 0.044
H -2.004 1.280 -1.907
C -0.224 -0.667 1.446
Br -0.897 -2.407 2.267
H -0.888 -2.699 -0.746
H -2.529 -1.400 0.706
H 2.599 -2.860 -0.900
C 1.310 -0.689 1.528
N -2.094 -1.184 -0.180
H -2.874 0.291 -3.061
H 1.041 -1.975 -2.436
H -0.928 1.347 3.931
H 1.410 1.572 3.211
N 0.547 2.299 -2.721
O -0.784 0.365 2.194
C 1.780 -0.538 2.977
C 0.554 1.734 -1.475
H 1.480 -2.815 1.246
H -1.078 0.637 0.096
C 1.107 0.631 3.676
C -2.253 0.250 -2.167

Vibrational wavenumbers, cm⁻¹: 35, 53, 57, 94, 114, 131, 134, 154, 169, 176, 183, 214, 229, 243, 263, 280, 303, 320, 343, 356, 374, 390, 403, 436, 454, 467, 478, 485, 509, 516, 546, 553, 578, 607, 632, 650, 677, 696, 716, 746, 777, 797, 807, 830, 849, 872, 875, 884, 891, 900, 911, 924, 939, 967, 977, 984, 996, 1005, 1018, 1048, 1056, 1074, 1098, 1100, 1106, 1116, 1123, 1128, 1137, 1139, 1153, 1160, 1163, 1194, 1202, 1220, 1229, 1242, 1257, 1273, 1279, 1283, 1295, 1302, 1317, 1322, 1341, 1360, 1364, 1365, 1377, 1385, 1392, 1397, 1400, 1407, 1415, 1421, 1428, 1438, 1469, 1474, 1481, 1484, 1488, 1491, 1497, 1501, 1507, 1513, 1514, 1524, 1614, 2974, 3000, 3025, 3030, 3035, 3036, 3039, 3045, 3050, 3054, 3057, 3073, 3084, 3091, 3093, 3100, 3106, 3110, 3122, 3247, 3259, 3278, 3539, 3610, 3686
Zero-point energy: 259.9 kcal/mol
Entropy at 298.15 K (vibrations below 60 cm^-1 counted as 60): 604.0 J/(mol K)
Rotational constants (GHz): 0.343, 0.192, 0.172

N#CN1CC[C@@H](CO)CC1=O, C7H10N2O2

21
C7H10N2O2
H 1.057 -2.355 0.713
H -0.660 -2.798 0.740
C 0.821 -0.078 -0.800
H -1.178 -0.821 -0.642
O 0.250 -2.894 -1.126
H -0.447 1.296 -1.860
O -1.254 1.949 2.102
C -0.362 3.313 0.033
H 0.469 -3.820 -1.013
N -0.470 4.459 -0.108
H -1.358 -0.576 1.817
N -0.182 1.979 0.106
C -0.497 -0.168 1.291
H 1.066 -0.579 -1.735
H 1.151 1.944 -1.486
H 1.728 -0.040 -0.191
H 0.373 -0.318 1.938
C -0.257 -0.845 -0.051
C 0.343 1.323 -1.107
C 0.116 -2.297 0.154
C -0.708 1.325 1.226

Vibrational wavenumbers, cm⁻¹: 55, 86, 126, 136, 163, 198, 236, 262, 319, 384, 409, 451, 494, 513, 583, 624, 666, 695, 829, 891, 949, 982, 1018, 1050, 1097, 1116, 1137, 1161, 1191, 1228, 1239, 1255, 1284, 1306, 1312, 1321, 1358, 1386, 1419, 1442, 1462, 1470, 1497, 1526, 1529, 1780, 2297, 2994, 3022, 3032, 3038, 3047, 3050, 3113, 3114, 3120, 3863
Zero-point energy: 107.7 kcal/mol
Entropy at 298.15 K (vibrations below 60 cm^-1 counted as 60): 425.9 J/(mol K)
Rotational constants (GHz): 2.585, 0.640, 0.529